# Computed conformers (isolated molecules, atoms numbered as in the SMILES, hydrogens last, machine-learned potential, ±0.1 kcal/mol)

## C[C@H](c1nncc2cncnc12)[C@H]1[C@@H]2CCN[C@@H]21

conformer: shape | relative energy (kcal/mol)
- 1: C1-C2-C3-N4 -43°; C1-C2-C13-C14 -155° | 0.00
- 2: C1-C2-C3-N4 116°; C1-C2-C13-C14 -159° | 0.55
- 3: C1-C2-C3-N4 -35°; C1-C2-C13-C14 76° | 1.64
- 4: C1-C2-C3-N4 -26°; C1-C2-C13-C14 -21° | 2.15
- 5: C1-C2-C3-N4 -82°; C1-C2-C13-C14 -156° | 2.33

## C[C@H](c1nnco1)c1cccc2c(B(O)O)cccc12

- 1: C1-C2-C3-N4 6°; C1-C2-C8-C9 -107°; C12-C13-B14-O15 -35°; C13-B14-O15-H29 -178°; C13-B14-O16-H30 -6° | 0.00
- 2: C1-C2-C3-N4 -93°; C1-C2-C8-C9 12°; C12-C13-B14-O15 146°; C13-B14-O15-H29 -7°; C13-B14-O16-H30 -179° | 1.61
- 3: C1-C2-C3-N4 111°; C1-C2-C8-C9 15°; C12-C13-B14-O15 -2°; C13-B14-O15-H29 -180°; C13-B14-O16-H30 180° | 2.47
- 4: C1-C2-C3-N4 -162°; C1-C2-C8-C9 -109°; C12-C13-B14-O15 -146°; C13-B14-O15-H29 7°; C13-B14-O16-H30 178° | 2.56
- 5: C1-C2-C3-N4 5°; C1-C2-C8-C9 -107°; C12-C13-B14-O15 -172°; C13-B14-O15-H29 -179°; C13-B14-O16-H30 179° | 2.61

## C[C@H](c1nncs1)[C@H](N)c1cnnnc1

- 1: C1-C2-C3-N4 171°; C1-C2-C8-N9 -160°; C2-C8-N9-H22 -172°; C2-C8-C10-C11 -92°; hydrogen bond N9-H···N4 2.22 Å | 0.00
- 2: C1-C2-C3-N4 -64°; C1-C2-C8-N9 -61°; C2-C8-N9-H22 -177°; C2-C8-C10-C11 82° | 0.03
- 3: C1-C2-C3-N4 -91°; C1-C2-C8-N9 51°; C2-C8-N9-H22 60°; C2-C8-C10-C11 -81°; hydrogen bond N9-H···N4 2.21 Å | 0.21
- 4: C1-C2-C3-N4 137°; C1-C2-C8-N9 178°; C2-C8-N9-H22 31°; C2-C8-C10-C11 -87° | 1.33
- 5: C1-C2-C3-N4 -72°; C1-C2-C8-N9 -58°; C2-C8-N9-H22 173°; C2-C8-C10-C11 -107° | 1.47

## C[C@H](c1nncs1)[C@]12NCC[C@@H]1c1onnc1CN2

- 1: C1-C2-C3-N4 -57°; C1-C2-C8-N9 64°; hydrogen bond N9-H···N4 2.17 Å | 0.00
- 2: C1-C2-C3-N4 112°; C1-C2-C8-N9 54° | 1.00
- 3: C1-C2-C3-N4 150°; C1-C2-C8-N9 -76° | 1.07
- 4: C1-C2-C3-N4 136°; C1-C2-C8-N9 64° | 1.36
- 5: C1-C2-C3-N4 -31°; C1-C2-C8-N9 -73° | 1.60